**Calculated tautomers (gas phase, 298.15 K, ±1.4 to 3 kJ/mol)**

tautomer A,tautomer B,ΔH (A to B) (kJ/mol),ΔG (A to B) (kJ/mol),B at equilibrium (%)
CC(=O)CPCOC(F)(F)F,C=C(O)CPCOC(F)(F)F,49,51,<1
CC(=O)CPCOC(F)(F)F,CC(O)=CPCOC(F)(F)F,30,31,<1
CS(=O)(=O)COC(=O)C(N)O,CS(=O)(=O)COC(O)C(=N)O,47,47,<1
CS(=O)(=O)COC(=O)C(N)O,CS(=O)(=O)COC(O)C(N)=O,-23,-21,>99
CS(=O)(=O)COC(=O)C(N)O,CS(=O)(=O)COC(O)=C(N)O,91,92,<1
CC(=O)OCC(=O)Nc1cccc(C#N)c1,C=C(O)OCC(O)=Nc1cccc(C#N)c1,164,167,<1
CC(=O)OCC(=O)Nc1cccc(C#N)c1,CC(=O)OCC(O)=Nc1cccc(C#N)c1,48,49,<1
CC(=O)OCC(=O)Nc1cccc(C#N)c1,CC(=O)OC=C(O)Nc1cccc(C#N)c1,109,107,<1
CC(=O)OCC(=O)Nc1cccc(C#N)c1,C=C(O)OC=C(O)Nc1cccc(C#N)c1,212,212,<1
CN(C)CNC(=O)CN,CN(C)CNC(O)=CN,92,95,<1
CN(C)CNC(=O)CN,CN(C)CNC(O)C=N,104,104,<1
CN(C)CNC(=O)CN,CN(C)CN=C(O)CN,51,53,<1
OCc1coc(Cc2ccccc2)n1,OCC1=COC(=Cc2ccccc2)N1,81,82,<1
CC(=O)CC(=O)c1cccc(F)c1,CC(=O)C=C(O)c1cccc(F)c1,-13,-12,>99
CC(=O)CC(=O)c1cccc(F)c1,C=C(O)C=C(O)c1cccc(F)c1,63,66,<1
CC(=O)CC(=O)c1cccc(F)c1,CC(O)=CC(=O)c1cccc(F)c1,-14,-11,99
CC(=O)CC(=O)c1cccc(F)c1,C=C(O)CC(=O)c1cccc(F)c1,47,50,<1
CS(=O)(=O)c1ccc2nc(C(=O)O)[nH]c2c1,CS(=O)(=O)c1ccc2c(c1)=NC(=C(O)O)N=2,111,112,<1
CS(=O)(=O)c1ccc2nc(C(=O)O)[nH]c2c1,CS(=O)(=O)c1ccc2[nH]c(C(=O)O)nc2c1,0,0,53
CS(=O)(=O)c1ccc2nc(C(=O)O)[nH]c2c1,CS(=O)(=O)c1ccc2c(c1)=NC(C(=O)O)N=2,164,162,<1
CC(=O)c1ncccc1C(C)C,C=C(O)c1ncccc1C(C)C,41,45,<1
CC(=O)NC1CCCC1C#N,CC(O)=NC1CCCC1C#N,52,56,<1
CC(=O)NC1CCCC1C#N,C=C(O)NC1CCCC1C#N,107,113,<1
NC(=O)c1ccc2c(c1)CCO2,N=C(O)c1ccc2c(c1)CCO2,48,49,<1
O=C(c1ccccc1)C1CCCCCN1,OC(=C1CCCCCN1)c1ccccc1,20,19,<1
CC(=O)CSCCl,C=C(O)CSCCl,43,46,<1
CC(=O)CSCCl,CC(O)=CSCCl,26,27,<1